Conformers (computed, gas phase, atoms numbered as in the SMILES, hydrogens last, machine-learned potential, ±0.4 kJ/mol)

C#CC[C@H]1N[C@@H]1Cl

conformer: shape, energy above the lowest (kJ/mol)
1: C2-C3-C4-N5 -38°, 0.00
2: C2-C3-C4-N5 -157°, 1.15
3: C2-C3-C4-N5 85°, 2.62
4: C2-C3-C4-N5 -48°, 3.87
5: C2-C3-C4-N5 75°, 7.99

C#CC[C@H]1N[C@H]1O

1: C2-C3-C4-N5 -145°; N5-C6-O7-H14 140°, 0.00
2: C2-C3-C4-N5 74°; N5-C6-O7-H14 -87°, 0.44
3: C2-C3-C4-N5 -167°; N5-C6-O7-H14 -88°, 0.72

C#CC[C@H]1N[C@@H]1O

1: C2-C3-C4-N5 72°; N5-C6-O7-H14 -7°, 0.00
2: C2-C3-C4-N5 -157°; N5-C6-O7-H14 89°, 0.97
3: C2-C3-C4-N5 -165°; N5-C6-O7-H14 -7°, 0.98
4: C2-C3-C4-N5 -158°; N5-C6-O7-H14 -153°, 2.39
5: C2-C3-C4-N5 85°; N5-C6-O7-H14 88°, 2.44

C#CC[C@H]1N[C@H]1P(C)C

1: C2-C3-C4-N5 -154°; N5-C6-P7-C8 174°, 0.00
2: C2-C3-C4-N5 -160°; N5-C6-P7-C8 -91°, 1.36
3: C2-C3-C4-N5 86°; N5-C6-P7-C8 178°, 4.29
4: C2-C3-C4-N5 77°; N5-C6-P7-C8 -88°, 5.71

C#CC[C@H]1N[C@H]1c1ccc(Cl)cc1

1: C2-C3-C4-N5 -157°; N5-C6-C7-C8 -10°, 0.00
2: C2-C3-C4-N5 85°; N5-C6-C7-C8 -4°, 2.19
3: C2-C3-C4-N5 -164°; N5-C6-C7-C8 -36°, 10.87
4: C2-C3-C4-N5 75°; N5-C6-C7-C8 -26°, 14.19
5: C2-C3-C4-N5 -23°; N5-C6-C7-C8 -42°, 15.32

C#CC[C@H]1N[C@H]1c1ccc(F)cc1

1: C2-C3-C4-N5 -159°; N5-C6-C7-C8 -12°, 0.00
2: C2-C3-C4-N5 87°; N5-C6-C7-C8 -5°, 2.26
3: C2-C3-C4-N5 -164°; N5-C6-C7-C8 -38°, 10.53
4: C2-C3-C4-N5 75°; N5-C6-C7-C8 -28°, 13.97
5: C2-C3-C4-N5 -23°; N5-C6-C7-C8 -42°, 15.26